**Computed bond lengths and angles of NC(=O)[C@H](Cl)CCCc1ccccc1 (gas phase, atoms numbered as in the SMILES, hydrogens last)**

bond: length (Å)
N1-C2: 1.346
C2=O3: 1.217
C2-C4: 1.527
C4-Cl5: 1.798
C4-C6: 1.522
C6-C7: 1.521
C7-C8: 1.529
C8-C9: 1.503
C9:C10: 1.394
C10:C11: 1.391
C11:C12: 1.390
C12:C13: 1.391
C13:C14: 1.390
C14:C9: 1.395

angle: value (degrees)
N1-C2-O3: 123.8
N1-C2-C4: 118.4
O3-C2-C4: 117.8
C2-C4-Cl5: 113.7
C2-C4-C6: 110.4
Cl5-C4-C6: 110.6
C4-C6-C7: 113.9
C6-C7-C8: 111.8
C7-C8-C9: 111.7
C8-C9-C10: 121.0
C8-C9-C14: 120.4
C10-C9-C14: 118.6
C9-C10-C11: 120.8
C10-C11-C12: 120.1